# Conformers (computed, gas phase, atoms numbered as in the SMILES, hydrogens last, from a machine-learned potential, ±0.004 eV)

## COCC(=O)OO

conformer	shape	ΔE (eV)
1	C1-O2-C3-C4 -76°; O2-C3-C4-O5 5°; C3-C4-O6-O7 -179°; C4-O6-O7-H13 -1°; hydrogen bond O7-H···O5 1.86 Å	0.000
2	C1-O2-C3-C4 76°; O2-C3-C4-O5 -171°; C3-C4-O6-O7 179°; C4-O6-O7-H13 -1°; hydrogen bond O7-H···O5 1.84 Å	0.009
3	C1-O2-C3-C4 179°; O2-C3-C4-O5 179°; C3-C4-O6-O7 -180°; C4-O6-O7-H13 0°; hydrogen bond O7-H···O5 1.84 Å	0.051
4	C1-O2-C3-C4 -179°; O2-C3-C4-O5 -2°; C3-C4-O6-O7 180°; C4-O6-O7-H13 0°; hydrogen bond O7-H···O5 1.85 Å	0.063

## CP(C)CC(=O)OO

conformer	shape	ΔE (eV)
1	C1-P2-C4-C5 42°; P2-C4-C5-O6 77°; C4-C5-O7-O8 176°; C5-O7-O8-H17 3°; hydrogen bond O8-H···O6 1.83 Å	0.000
2	C1-P2-C4-C5 -178°; P2-C4-C5-O6 72°; C4-C5-O7-O8 177°; C5-O7-O8-H17 1°; hydrogen bond O8-H···O6 1.83 Å	0.057
3	C1-P2-C4-C5 -75°; P2-C4-C5-O6 -84°; C4-C5-O7-O8 -177°; C5-O7-O8-H17 -2°; hydrogen bond O8-H···O6 1.83 Å	0.076

## C[S@](=O)CC(=O)OO

conformer	shape	ΔE (eV)
1	C1-S2-C4-C5 54°; S2-C4-C5-O6 -99°; C4-C5-O7-O8 6°; C5-O7-O8-H14 -77°; hydrogen bond O8-H···O3 1.76 Å	0.000
2	C1-S2-C4-C5 -77°; S2-C4-C5-O6 68°; C4-C5-O7-O8 178°; C5-O7-O8-H14 0°; hydrogen bond O8-H···O6 1.85 Å	0.055
3	C1-S2-C4-C5 69°; S2-C4-C5-O6 -75°; C4-C5-O7-O8 -179°; C5-O7-O8-H14 2°; hydrogen bond O8-H···O6 1.86 Å	0.063
4	C1-S2-C4-C5 -62°; S2-C4-C5-O6 -66°; C4-C5-O7-O8 -177°; C5-O7-O8-H14 -2°; hydrogen bond O8-H···O6 1.85 Å	0.066

## CSCC(=O)OO

conformer	shape	ΔE (eV)
1	C1-S2-C3-C4 -71°; S2-C3-C4-O5 79°; C3-C4-O6-O7 177°; C4-O6-O7-H13 1°; hydrogen bond O7-H···O5 1.85 Å	0.000
2	C1-S2-C3-C4 -76°; S2-C3-C4-O5 -89°; C3-C4-O6-O7 -177°; C4-O6-O7-H13 -1°; hydrogen bond O7-H···O5 1.84 Å	0.020
3	C1-S2-C3-C4 -179°; S2-C3-C4-O5 -1°; C3-C4-O6-O7 180°; C4-O6-O7-H13 0°; hydrogen bond O7-H···O5 1.85 Å	0.119
4	C1-S2-C3-C4 -62°; S2-C3-C4-O5 106°; C3-C4-O6-O7 -8°; C4-O6-O7-H13 83°	0.185

## N#CCC(=O)OO

conformer	shape	ΔE (eV)
1	C2-C3-C4-O5 27°; C3-C4-O6-O7 -177°; C4-O6-O7-H10 -2°; hydrogen bond O7-H···O5 1.87 Å	0.000
2	C2-C3-C4-O5 -6°; C3-C4-O6-O7 179°; C4-O6-O7-H10 1°; hydrogen bond O7-H···O5 1.87 Å	0.002
3	C2-C3-C4-O5 -180°; C3-C4-O6-O7 -180°; C4-O6-O7-H10 0°; hydrogen bond O7-H···O5 1.86 Å	0.008
4	C2-C3-C4-O5 -118°; C3-C4-O6-O7 6°; C4-O6-O7-H10 -110°	0.161
5	C2-C3-C4-O5 1°; C3-C4-O6-O7 0°; C4-O6-O7-H10 -144°	0.207

## N#CCCC(=O)OO

conformer	shape	ΔE (eV)
1	C2-C3-C4-C5 179°; C3-C4-C5-O6 -13°; C4-C5-O7-O8 178°; C5-O7-O8-H13 1°; hydrogen bond O8-H···O6 1.86 Å	0.000
2	C2-C3-C4-C5 -68°; C3-C4-C5-O6 -28°; C4-C5-O7-O8 177°; C5-O7-O8-H13 3°; hydrogen bond O8-H···O6 1.86 Å	0.014
3	C2-C3-C4-C5 64°; C3-C4-C5-O6 -151°; C4-C5-O7-O8 178°; C5-O7-O8-H13 1°; hydrogen bond O8-H···O6 1.85 Å	0.066